# Calculated geometry (gas phase, Å, at the energy minimum)

## CS[C@H]1CCCC[C@H]1N(C)C, C9H19NS

Rotational constants (GHz): 1.167, 0.857, 0.585

30
C9H19NS
N 1.6361 -0.4160 0.9282
C 0.0063 0.5968 -0.6458
C -0.7457 -1.0528 1.1117
C 0.0692 0.1879 -3.3851
H 0.4238 1.2181 -3.3859
H 0.6309 1.4780 -0.8037
H -2.4198 0.1938 1.6314
H 2.4334 1.5510 1.1378
C 1.8985 -0.8674 2.2856
H -2.2915 -0.9075 -1.2080
C -2.1910 -0.6043 0.9179
C 0.2583 0.0499 0.7689
H 3.5998 0.2559 0.8076
H -0.6146 -1.3602 2.1475
H -1.6143 1.4306 -1.8016
H 0.0758 0.9022 1.4552
C -2.4321 -0.0926 -0.4942
H 2.5621 0.8263 -0.4876
H -3.4562 0.2665 -0.6037
H -1.0059 0.1689 -3.5494
C -1.4520 1.0272 -0.8023
H -2.8615 -1.4332 1.1477
H -1.6226 1.8548 -0.1052
H 1.6594 -0.0965 3.0367
C 2.5993 0.6162 0.5779
H 1.3307 -1.7631 2.5169
H -0.5341 -1.9203 0.4831
H 2.9544 -1.1130 2.3760
H 0.5575 -0.3482 -4.1955
S 0.5457 -0.6492 -1.8619

## CS[C@H]1CCCC[C@@H]1N(C)C, C9H19NS

Rotational constants (GHz): 1.065, 0.885, 0.565

30
C9H19NS
H 2.3877 -1.0826 -0.8374
N 0.9828 -0.9162 0.7692
H 2.8136 0.0051 1.3912
H 0.0332 3.0460 0.1945
C 2.0036 -0.6416 1.7613
C 0.2166 0.2787 0.4117
H -2.2603 -3.4261 1.1253
H -0.5714 -2.8777 0.9792
C -1.9622 1.2125 -0.4275
H -2.9257 0.9453 -0.8610
H -2.1703 1.6970 0.5323
H 1.9327 -2.5857 -0.0235
H -1.8070 3.0928 -1.4638
H 2.4525 -1.5817 2.0818
C 0.9520 1.2410 -0.5307
H 1.9385 1.4706 -0.1230
H 0.6976 3.1898 -1.4246
H 1.5506 -0.1667 2.6299
H -1.0899 1.7390 -2.3205
C -1.2146 2.1866 -1.3301
H 1.1116 0.7510 -1.4955
H 0.0297 0.8029 1.3547
H 0.7946 -1.8080 -1.1191
C -1.5833 -2.7480 0.6101
H -1.6288 -2.9568 -0.4576
S -2.1762 -1.0823 0.9513
C 0.1553 2.5191 -0.7566
H -1.0538 -0.6169 -1.0994
C 1.5551 -1.6207 -0.3625
C -1.1639 -0.0665 -0.1595

## OCCC[C@H](Br)[C@H]1CO1, C6H11BrO2

Rotational constants (GHz): 1.259, 0.667, 0.451

20
C6H11BrO2
H 1.6976 -1.4651 -2.2272
Br -2.3101 -1.3862 0.4419
H -0.3153 -0.1254 -1.4283
H 0.7498 0.7759 -0.3535
O 2.9488 -0.3214 -1.0282
H -3.0985 2.7279 1.4578
C 0.1203 -0.1137 -0.4257
H 0.3582 -2.2501 -0.2906
H 2.6603 -2.3770 -1.0519
C -2.2615 2.0547 1.5839
C 0.9738 -1.3531 -0.2100
C -0.9859 0.0551 0.5934
C -1.7274 1.3455 0.4294
O -1.0433 2.4826 0.9582
H -0.6026 -0.0209 1.6090
H 3.6581 -0.3636 -1.6702
C 2.1030 -1.4502 -1.2103
H 1.3985 -1.3365 0.7963
H -2.1848 1.5025 -0.5417
H -2.1388 1.6190 2.5677

## OCCC[C@H](Br)[C@@H]1CO1, C6H11BrO2

Rotational constants (GHz): 1.165, 0.870, 0.567

20
C6H11BrO2
H -1.4232 -2.1071 0.4191
H -0.0052 -0.1218 -1.4084
C -0.6009 -1.8166 -0.2354
H -1.5860 2.3453 -0.3724
H -1.7303 -0.1787 -1.0564
H 0.4727 3.5423 -1.1984
H 0.7184 -1.6425 1.4563
H 1.5300 2.2423 -0.4390
H 2.5977 -1.8868 0.0792
H -0.6665 -2.4261 -1.1374
C 0.7001 -2.1242 0.4741
H 0.4764 0.5031 0.9483
H 0.7874 -3.2020 0.6292
O 0.0157 3.0442 0.8203
C 0.5761 2.7547 -0.4639
C -0.6160 2.0561 0.0181
O 1.7696 -1.6441 -0.3364
C -0.7393 -0.3509 -0.6325
C -0.4979 0.6426 0.4869
Br -1.7786 0.3704 1.9488

## C#CCC[C@H](C)C(C)=O, C8H12O

Rotational constants (GHz): 2.131, 1.086, 1.001

21
C8H12O
C 1.8462 2.3644 -1.3546
H -0.3275 2.9394 0.9217
O 0.0103 -0.8804 2.0519
H -1.6632 0.8728 1.1047
H -2.3625 -1.3898 0.1835
C 0.1063 1.9820 0.6324
C -1.6754 -1.2416 -0.6493
H 1.6472 -2.6470 1.2711
C -0.5084 -0.3480 -0.2190
C 0.2559 -1.0683 0.8793
H -2.2227 -0.7742 -1.4666
H 2.5399 2.5270 -2.1412
H 0.1654 -0.2181 -1.0697
H -1.3346 -2.2192 -0.9885
C 1.3203 -2.0362 0.4356
H 0.9587 -2.6646 -0.3777
C 1.0652 2.2048 -0.4494
H 2.1647 -1.4632 0.0483
H -1.6078 1.4509 -0.5600
H 0.6339 1.5978 1.5057
C -1.0119 1.0116 0.2418

## COc1ccc(-c2cccc(OC)c2)cc1, C14H14O2

Rotational constants (GHz): 1.370, 0.233, 0.205

30
C14H14O2
H -0.2972 -1.0381 4.9215
H 0.3785 2.4352 -2.5763
H 0.3989 1.9727 -0.1484
C -0.3875 -0.3024 1.1148
H -0.7363 0.3735 -6.3158
C -0.4337 0.5285 -3.0926
H 3.3059 0.3116 2.7697
O 1.7162 0.2378 4.1011
H -2.2131 -1.8102 3.5415
C -0.4030 -0.0140 -0.3350
H 2.4884 1.8651 3.0696
C 0.0379 1.4846 -2.1915
H 3.4960 1.1312 4.3355
H -1.9127 -0.3146 -5.1750
C 0.7096 -0.1359 3.2658
H -1.2550 -1.4570 -3.2923
C 0.6876 0.1331 1.9020
C -0.8716 -0.9537 -1.2488
H -0.2686 -0.9920 -5.2794
C -1.3980 -1.2704 3.0805
H -2.2752 -1.3221 1.1187
C -1.4299 -1.0054 1.7132
O -0.4037 0.8843 -4.4046
C -0.3386 -0.8409 3.8603
C 0.0521 1.2127 -0.8357
H -1.2074 -1.9186 -0.8933
C 2.8076 0.9248 3.5228
H 1.5054 0.6531 1.4264
C -0.8599 -0.0763 -5.3364
C -0.8925 -0.6964 -2.6182